**Deprotonation enthalpies, computed (isolated molecules, 298.15 K, ±0.02 eV)**

CN=C(CC#N)c1ccc(N)cc1

ion formed: atom | deprotonation enthalpy (eV)
- CN=C([CH-]C#N)c1ccc(N)cc1: C | 14.864
- CN=C(CC#N)c1ccc([NH-])cc1: N | 15.265

CSc1ncccc1CN

- CSc1ncccc1C[NH-]: N | 16.697

O=CC(O)C(=O)OCS

- O=C[C-](O)C(=O)OCS: C | 14.341
- O=CC(O)C(=O)OC[S-]: S | 14.586
- O=CC([O-])C(=O)OCS: O | 15.371